Conformers (calculated, isolated molecules, atoms numbered as in the SMILES, hydrogens last, from a machine-learned potential, ±0.1 kcal/mol):

C=NCC#N

{"conformer": "1", "shape": "C1-N2-C3-C4 121°", "energy_above_the_lowest_kcal_per_mol": 0.00}
{"conformer": "2", "shape": "C1-N2-C3-C4 -180°", "energy_above_the_lowest_kcal_per_mol": 1.78}

CP(C)C1=C[C@@H](S(C)(=O)=O)C1

{"conformer": "1", "shape": "C1-P2-C4-C5 -20°; C5-C6-S7-C8 173°", "energy_above_the_lowest_kcal_per_mol": 0.00}
{"conformer": "2", "shape": "C1-P2-C4-C5 -19°; C5-C6-S7-C8 -68°", "energy_above_the_lowest_kcal_per_mol": 0.00}
{"conformer": "3", "shape": "C1-P2-C4-C5 -123°; C5-C6-S7-C8 45°", "energy_above_the_lowest_kcal_per_mol": 0.36}

CN(CF)c1onc(C(N)=O)c1C(F)(F)F

{"conformer": "1", "shape": "C1-N2-C3-F4 63°; C1-N2-C5-O6 -15°; N7-C8-C9-N10 19°; C8-C9-N10-H22 -171°; C8-C12-C13-F14 157°", "energy_above_the_lowest_kcal_per_mol": 0.00}
{"conformer": "2", "shape": "C1-N2-C3-F4 72°; C1-N2-C5-O6 -143°; N7-C8-C9-N10 -23°; C8-C9-N10-H22 170°; C8-C12-C13-F14 90°", "energy_above_the_lowest_kcal_per_mol": 0.44}
{"conformer": "3", "shape": "C1-N2-C3-F4 -73°; C1-N2-C5-O6 -159°; N7-C8-C9-N10 -29°; C8-C9-N10-H22 11°; C8-C12-C13-F14 -26°", "energy_above_the_lowest_kcal_per_mol": 0.94}

C[S@@](=O)/C=C\C=C/C(C)(C)C

{"conformer": "1", "shape": "C1-S2-C4-C5 110°; C4-C5-C6-C7 -174°; C6-C7-C8-C9 177°", "energy_above_the_lowest_kcal_per_mol": 0.00}
{"conformer": "2", "shape": "C1-S2-C4-C5 -122°; C4-C5-C6-C7 178°; C6-C7-C8-C9 63°", "energy_above_the_lowest_kcal_per_mol": 0.71}
{"conformer": "3", "shape": "C1-S2-C4-C5 -124°; C4-C5-C6-C7 179°; C6-C7-C8-C9 121°", "energy_above_the_lowest_kcal_per_mol": 1.13}